Bond dissociation enthalpy by substituent (computed, isolated molecules, 298.15 K, machine-learned potential, ±2 kJ/mol)

substituent: molecule, product, bond dissociation enthalpy (kJ/mol)
4-methylphenyl: Cc1ccc(CC(F)CN)cc1, Cc1ccc(C[C](F)CN)cc1 + [H], 412
H: CC(F)CN, C[C](F)CN + [H], 414
allyl: C=CCCC(F)CN, C=CCC[C](F)CN + [H], 416
trifluoromethoxy: NCC(F)COC(F)(F)F, NC[C](F)COC(F)(F)F + [H], 417
difluoromethyl: NCC(F)CC(F)F, NC[C](F)CC(F)F + [H], 417
ethynyl: C#CCC(F)CN, C#CC[C](F)CN + [H], 420

carbamoyl: Cc1cccc(S(=O)(=O)NCC(N)=O)c1, Cc1cccc([S](=O)=O)c1 + [NH]CC(N)=O, 304
trifluoromethyl: Cc1cccc(S(=O)(=O)NCC(F)(F)F)c1, Cc1cccc([S](=O)=O)c1 + [NH]CC(F)(F)F, 308
fluoro: Cc1cccc(S(=O)(=O)NCF)c1, Cc1cccc([S](=O)=O)c1 + [NH]CF, 309
nitro: Cc1cccc(S(=O)(=O)NC[N+](=O)[O-])c1, Cc1cccc([S](=O)=O)c1 + [NH]C[N+](=O)[O-], 309
formyl: Cc1cccc(S(=O)(=O)NCC=O)c1, Cc1cccc([S](=O)=O)c1 + [NH]CC=O, 310
tert-butyl: Cc1cccc(S(=O)(=O)NCC(C)(C)C)c1, Cc1cccc([S](=O)=O)c1 + CC(C)(C)C[NH], 311
methyl: CCNS(=O)(=O)c1cccc(C)c1, CC[NH] + Cc1cccc([S](=O)=O)c1, 311
hydroxymethyl: Cc1cccc(S(=O)(=O)NCCO)c1, Cc1cccc([S](=O)=O)c1 + [NH]CCO, 311
dimethylamino: Cc1cccc(S(=O)(=O)NCN(C)C)c1, Cc1cccc([S](=O)=O)c1 + CN(C)C[NH], 312
vinyl: C=CCNS(=O)(=O)c1cccc(C)c1, C=CC[NH] + Cc1cccc([S](=O)=O)c1, 313
methoxy: COCNS(=O)(=O)c1cccc(C)c1, COC[NH] + Cc1cccc([S](=O)=O)c1, 313
phenyl: Cc1cccc(S(=O)(=O)NCc2ccccc2)c1, Cc1cccc([S](=O)=O)c1 + [NH]Cc1ccccc1, 318

isopropyl: CC(=O)Oc1ccc2nc(C(C)C)[nH]c2c1, CC(=O)Oc1[c]c2[nH]c(C(C)C)nc2cc1 + [H], 475
H: CC(=O)Oc1ccc2nc[nH]c2c1, CC(=O)Oc1[c]c2[nH]cnc2cc1 + [H], 476
dimethylamino: CC(=O)Oc1ccc2nc(N(C)C)[nH]c2c1, CC(=O)Oc1[c]c2[nH]c(N(C)C)nc2cc1 + [H], 476
ethynyl: C#Cc1nc2ccc(OC(C)=O)cc2[nH]1, C#Cc1nc2ccc(OC(C)=O)[c]c2[nH]1 + [H], 476
aminomethyl: CC(=O)Oc1ccc2nc(CN)[nH]c2c1, CC(=O)Oc1[c]c2[nH]c(CN)nc2cc1 + [H], 476
cyano: CC(=O)Oc1ccc2nc(C#N)[nH]c2c1, CC(=O)Oc1[c]c2[nH]c(C#N)nc2cc1 + [H], 477
methylthio: CSc1nc2ccc(OC(C)=O)cc2[nH]1, CSc1nc2ccc(OC(C)=O)[c]c2[nH]1 + [H], 477
methoxycarbonyl: COC(=O)c1nc2ccc(OC(C)=O)cc2[nH]1, COC(=O)c1nc2ccc(OC(C)=O)[c]c2[nH]1 + [H], 477
bromo: CC(=O)Oc1ccc2nc(Br)[nH]c2c1, CC(=O)Oc1[c]c2[nH]c(Br)nc2cc1 + [H], 477
nitro: CC(=O)Oc1ccc2nc([N+](=O)[O-])[nH]c2c1, CC(=O)Oc1[c]c2[nH]c([N+](=O)[O-])nc2cc1 + [H], 477
methylsulfonyl: CC(=O)Oc1ccc2nc(S(C)(=O)=O)[nH]c2c1, CC(=O)Oc1[c]c2[nH]c(S(C)(=O)=O)nc2cc1 + [H], 478
acetoxy: CC(=O)Oc1ccc2nc(OC(C)=O)[nH]c2c1, CC(=O)Oc1[c]c2[nH]c(OC(C)=O)nc2cc1 + [H], 478